**Bond dissociation enthalpy by substituent, calculated (isolated molecules, 298.15 K, ±2 kJ/mol)**

| substituent | molecule | product | bond dissociation enthalpy (kJ/mol) |
| --- | --- | --- | --- |
| 2-furyl | CC#Cc1ccco1 (2-propynylfuran) | [CH2]C#Cc1ccco1 + [H] | 366 |
| 4-chlorophenyl | CC#Cc1ccc(Cl)cc1 | [CH2]C#Cc1ccc(Cl)cc1 + [H] | 370 |
| methylthio | CC#CSC | [CH2]C#CSC + [H] | 370 |
| 4-(trifluoromethyl)phenyl | CC#Cc1ccc(C(F)(F)F)cc1 | [CH2]C#Cc1ccc(C(F)(F)F)cc1 + [H] | 371 |
| cyclopropyl | CC#CC1CC1 (propynylcyclopropane) | [CH2]C#CC1CC1 + [H] | 376 |

| substituent | molecule | product | bond dissociation enthalpy (kJ/mol) |
| --- | --- | --- | --- |
| tert-butyl | CC(C)(C)c1cccc(OCC(=O)O)c1 | CC(C)(C)c1c[c]cc(OCC(=O)O)c1 + [H] | 470 |
| mercapto | O=C(O)COc1cccc(S)c1 | O=C(O)COc1c[c]cc(S)c1 + [H] | 471 |
| isopropyl | CC(C)c1cccc(OCC(=O)O)c1 | CC(C)c1c[c]cc(OCC(=O)O)c1 + [H] | 472 |
| fluoro | O=C(O)COc1cccc(F)c1 | O=C(O)COc1c[c]cc(F)c1 + [H] | 474 |
| cyano | N#Cc1cccc(OCC(=O)O)c1 | N#Cc1c[c]cc(OCC(=O)O)c1 + [H] | 475 |